# Calculated reaction enthalpies from bond strengths (gas phase, 298.15 K, bond dissociation enthalpies in kJ/mol, machine-learned potential, ±2 kJ/mol)

C=CC(N)c1cc[nH]c1 + chlorine, ClCl -> C=CC(N)(Cl)c1cc[nH]c1 + hydrogen chloride, Cl; broken C-H in C=CC(N)c1cc[nH]c1 296, Cl-Cl in chlorine, ClCl 242; formed C-Cl in C=CC(N)(Cl)c1cc[nH]c1 256, H-Cl in hydrogen chloride, Cl 431; ΔH 538 - 687 = -149 kJ/mol